Reaction enthalpies from bond strengths, computed (gas phase, 298.15 K, bond dissociation enthalpies in kcal/mol, ±0.6 kcal/mol)

NCCC=Cc1cccc(C(=O)O)c1 + F (hydrogen fluoride) -> NCCC=Cc1cccc(F)c1 + O=CO (formic acid); broken C-C in NCCC=Cc1cccc(C(=O)O)c1 106.9, F-H in F (hydrogen fluoride) 136.3; formed C-F in NCCC=Cc1cccc(F)c1 126.6, C-H in O=CO (formic acid) 98.4; ΔH 243.2 - 225.0 = 18.2 kcal/mol

NNCC(=O)c1ccc(Br)cc1C(F)(F)F + C (methane) -> Cc1ccc(Br)cc1C(F)(F)F + NNCC=O; broken C-C in NNCC(=O)c1ccc(Br)cc1C(F)(F)F 94.5, C-H in C (methane) 104.7; formed C-C in Cc1ccc(Br)cc1C(F)(F)F 105.0, C-H in NNCC=O 89.0; ΔH 199.2 - 194.0 = 5.2 kcal/mol